Computed positions (Å) and forces (meV/Å, ±9), one bond to hydrogen stretched or pressed. Atoms in the order of the SMILES, hydrogens last

molecule	bond	relaxed length (Å)	length (Å)	force on H, away from its neighbour (meV/Å)	energy above the relaxed shape (meV)
CC(=O)NCC(=N)OCc1ccccc1	C5–H21	1.087	1.412	-4643	1021
C/[N+]([O-])=C\Oc1ccccc1	C8–H17	1.081	1.189	-2811	169

CC(=O)NCC(=N)OCc1ccccc1

atom x y z Fx Fy Fz
C1 -0.367 -2.591 -0.930 10 -7 -2
C2 0.200 -2.330 0.441 137 -40 -52
O3 1.355 -2.572 0.738 -42 -19 -90
N4 -0.678 -1.785 1.339 273 -18 306
C5 -0.157 -1.187 2.554 2502 -2404 1377
C6 0.462 0.146 2.222 325 -168 70
N7 1.688 0.426 2.088 14 36 -33
O8 -0.519 1.045 1.965 -42 -91 61
C9 -0.133 2.177 1.161 42 -6 -34
C10 -0.084 1.770 -0.283 -27 -3 -23
C11 -1.272 1.610 -0.999 -16 15 60
C12 -1.252 1.173 -2.317 30 -14 -38
C13 -0.037 0.889 -2.935 39 13 25
C14 1.152 1.048 -2.230 -40 -11 -24
C15 1.128 1.485 -0.909 4 -5 -7
H16 -1.439 -2.778 -0.905 -6 2 -1
H17 -0.180 -1.711 -1.547 -6 -1 5
H18 0.147 -3.440 -1.370 -2 6 6
H19 -1.527 -1.391 0.968 -32 -5 50
H20 -0.971 -1.059 3.263 120 -147 97
H21 0.816 -2.056 3.094 -3207 2844 -1785
H22 2.248 -0.399 2.280 -49 15 15
H23 -0.913 2.913 1.336 -20 8 7
H24 0.825 2.559 1.503 -16 -5 5
H25 -2.217 1.832 -0.518 19 0 -6
H26 -2.177 1.059 -2.864 -14 0 -3
H27 -0.016 0.551 -3.962 -7 2 3
H28 2.097 0.825 -2.705 -8 6 2
H29 2.046 1.590 -0.349 17 -1 11

C/[N+]([O-])=C\Oc1ccccc1

atom x y z Fx Fy Fz
C1 2.389 -0.342 -2.208 2 -6 -25
N2 1.446 0.779 -2.270 -23 6 24
O3 1.346 1.363 -3.404 4 4 4
C4 0.776 1.163 -1.223 12 12 -38
O5 1.005 0.593 -0.014 -31 -8 12
C6 -0.118 0.175 0.681 28 -3 30
C7 -1.315 -0.129 0.049 -115 -34 -80
C8 -2.387 -0.573 0.820 -2251 -571 -1157
C9 -2.259 -0.716 2.195 -104 -35 -36
C10 -1.046 -0.409 2.808 -2 -3 0
C11 0.029 0.039 2.056 33 9 9
H12 2.320 -0.851 -1.254 0 3 7
H13 3.384 0.065 -2.361 3 -4 1
H14 2.135 -0.997 -3.034 7 4 11
H15 0.085 1.985 -1.325 1 -8 1
H16 -1.410 -0.035 -1.023 13 1 3
H17 -3.416 -0.838 0.286 2434 626 1259
H18 -3.093 -1.065 2.785 4 9 2
H19 -0.939 -0.517 3.878 -3 0 -18
H20 0.977 0.287 2.512 -12 -2 -10